Geometry and vibrations, calculated (gas phase, Å, at the energy minimum):

C=NC[Si](C)(C)C, C5H13NSi

20
C=NC[Si](C)(C)C
C -0.41 2.46 -1.65
N -0.02 2.12 -0.49
C 0.93 1.03 -0.39
Si 0.09 -0.48 0.37
C -1.34 -0.98 -0.73
C 1.35 -1.86 0.45
C -0.52 -0.05 2.07
H -1.14 3.25 -1.75
H -0.02 1.99 -2.56
H 1.37 0.77 -1.36
H 1.74 1.34 0.28
H -1.84 -1.87 -0.35
H -0.99 -1.21 -1.74
H -2.07 -0.18 -0.81
H 1.72 -2.12 -0.55
H 2.21 -1.57 1.06
H 0.92 -2.76 0.89
H -1.06 -0.88 2.53
H -1.20 0.80 2.03
H 0.30 0.22 2.73

Harmonic vibrations (cm^-1): 54, 82, 135, 144, 154, 156, 180, 198, 218, 232, 316, 456, 587, 662, 678, 690, 701, 721, 737, 800, 831, 866, 884, 888, 991, 1028, 1182, 1226, 1268, 1287, 1288, 1295, 1457, 1458, 1461, 1462, 1470, 1471, 1478, 1491, 1688, 2958, 3012, 3028, 3028, 3031, 3062, 3108, 3111, 3112, 3113, 3116, 3122, 3166
Zero-point energy: 444.7 kJ/mol
Entropy at 298.15 K (vibrations below 60 cm^-1 counted as 60): 426.3 J/(mol K)
Rotational constants (GHz): 2.962, 1.340, 1.318

C=NCc1ccc(F)cc1, C8H8FN

18
C=NCc1ccc(F)cc1
C 2.53 1.97 0.71
N 1.46 1.47 1.16
C 1.31 0.03 1.00
C 0.04 -0.29 0.24
C -1.16 0.33 0.58
C -2.33 0.03 -0.11
C -2.28 -0.89 -1.14
F -3.40 -1.17 -1.81
C -1.10 -1.52 -1.50
C 0.06 -1.21 -0.80
H 3.32 1.38 0.23
H 2.69 3.04 0.81
H 2.17 -0.43 0.50
H 1.24 -0.40 2.01
H -1.17 1.05 1.38
H -3.27 0.51 0.14
H -1.10 -2.23 -2.32
H 0.99 -1.69 -1.08

Harmonic vibrations (cm^-1): 26, 69, 133, 212, 322, 367, 415, 422, 448, 504, 547, 644, 689, 716, 804, 830, 842, 871, 950, 980, 999, 1018, 1036, 1051, 1113, 1176, 1207, 1231, 1264, 1267, 1318, 1325, 1379, 1449, 1487, 1498, 1553, 1645, 1660, 1704, 2988, 3021, 3060, 3170, 3181, 3201, 3216, 3217
Zero-point energy: 372.2 kJ/mol
Entropy at 298.15 K (vibrations below 60 cm^-1 counted as 60): 387.9 J/(mol K)
Rotational constants (GHz): 3.987, 0.677, 0.619

C=NCc1ccc([N+](=O)[O-])cc1, C8H8N2O2

20
C=NCc1ccc([N+](=O)[O-])cc1
C -2.04 3.12 0.68
N -0.90 2.58 0.75
C -0.83 1.29 1.41
C -0.14 0.25 0.55
C 0.84 0.62 -0.37
C 1.48 -0.34 -1.14
C 1.13 -1.67 -0.97
N 1.80 -2.69 -1.78
O 1.48 -3.86 -1.61
O 2.65 -2.32 -2.57
C 0.16 -2.07 -0.06
C -0.48 -1.09 0.69
H -2.95 2.65 1.09
H -2.14 4.08 0.20
H -0.24 1.42 2.32
H -1.82 0.92 1.71
H 1.08 1.67 -0.49
H 2.24 -0.08 -1.86
H -0.09 -3.11 0.04
H -1.24 -1.38 1.40

Harmonic vibrations (cm^-1): 16, 53, 61, 114, 167, 254, 290, 331, 417, 426, 468, 491, 532, 632, 639, 695, 727, 753, 833, 853, 866, 877, 982, 1002, 1010, 1026, 1037, 1056, 1122, 1134, 1196, 1214, 1227, 1269, 1318, 1342, 1379, 1388, 1448, 1481, 1498, 1535, 1584, 1651, 1656, 1707, 2988, 3024, 3053, 3175, 3184, 3216, 3235, 3236
Zero-point energy: 400.0 kJ/mol
Entropy at 298.15 K (vibrations below 60 cm^-1 counted as 60): 428.7 J/(mol K)
Rotational constants (GHz): 3.073, 0.433, 0.392

C=NCc1ccncc1, C7H8N2

17
C=NCc1ccncc1
C -1.03 2.90 -0.59
N -0.05 2.17 -0.24
C -0.33 1.15 0.75
C 0.12 -0.22 0.29
C 1.13 -0.39 -0.65
C 1.51 -1.68 -1.00
N 0.96 -2.78 -0.49
C -0.01 -2.61 0.41
C -0.46 -1.36 0.82
H -0.86 3.68 -1.32
H -2.03 2.77 -0.19
H -1.39 1.11 1.03
H 0.24 1.41 1.65
H 1.61 0.47 -1.10
H 2.29 -1.83 -1.73
H -0.45 -3.51 0.81
H -1.26 -1.29 1.55

Harmonic vibrations (cm^-1): 15, 74, 184, 227, 383, 388, 437, 491, 581, 677, 715, 742, 810, 857, 893, 979, 1005, 1007, 1012, 1026, 1055, 1091, 1107, 1213, 1227, 1244, 1266, 1270, 1347, 1390, 1446, 1480, 1498, 1532, 1610, 1649, 1707, 2986, 3023, 3054, 3169, 3173, 3174, 3188, 3219
Zero-point energy: 362.6 kJ/mol
Entropy at 298.15 K (vibrations below 60 cm^-1 counted as 60): 368.9 J/(mol K)
Rotational constants (GHz): 4.592, 0.991, 0.856

CC#C/C=N\CC(=O)O, C6H7NO2

16
CC#C/C=N\CC(=O)O
C 1.29 0.47 -3.12
C 0.73 0.84 -1.83
C 0.27 1.15 -0.75
C -0.28 1.48 0.52
N -0.62 0.64 1.42
C -0.44 -0.77 1.14
C -0.90 -1.62 2.31
O -0.84 -2.82 2.29
O -1.38 -0.94 3.35
H 0.64 0.81 -3.92
H 2.27 0.93 -3.26
H 1.40 -0.61 -3.20
H -0.42 2.54 0.74
H 0.61 -1.01 0.95
H -1.00 -1.08 0.25
H -1.32 0.00 3.10

Harmonic vibrations (cm^-1): 7, 24, 58, 70, 168, 193, 262, 352, 377, 488, 491, 578, 600, 676, 771, 818, 912, 916, 1002, 1033, 1051, 1058, 1185, 1237, 1252, 1341, 1401, 1419, 1427, 1441, 1486, 1488, 1663, 1850, 2292, 3047, 3054, 3095, 3132, 3135, 3158, 3605
Zero-point energy: 320.7 kJ/mol
Entropy at 298.15 K (vibrations below 60 cm^-1 counted as 60): 418.7 J/(mol K)
Rotational constants (GHz): 3.736, 0.694, 0.590